Enthalpies of isomers, calculated (gas phase, 298.15 K)

C9H17NO (±0.9 kJ/mol):

isomer: ΔH relative to the lowest isomer listed (kJ/mol)
C1CC[C@@H]2OCCC[C@@H]2NC1: 6
C1CC[C@@H]2OCCC[C@H]2NC1: 0

C11H9F2NO (±3 kJ/mol):

N#Cc1ccc(/C=C/[C@@H](O)C(F)F)cc1: 0
N#Cc1ccc(/C=C/OCC(F)F)cc1: 38
N#Cc1ccc(CO/C=C/C(F)F)cc1: 45

C10H12FNO (±2 kJ/mol):

N=C(CCCO)c1ccc(F)cc1: 0
COCCC(=N)c1ccc(F)cc1: 42
CN(C)[C@@H]1O[C@H]1c1ccc(F)cc1: 107
COc1ccc(CC(=N)CF)cc1: 40

C10H18FN3O (±1 kJ/mol):

NN[C@@]12C[C@H](F)CC[C@@]13COCC[C@H]3N2: 0
NN[C@@]12C[C@@H](F)CC[C@@]13COCC[C@@H]3N2: 53
NN[C@@]12C[C@@H](F)CC[C@]13COCC[C@H]3N2: 233
NN[C@@]12C[C@@H](F)CC[C@]13COCC[C@@H]3N2: 56

C16H21N (±3 kJ/mol):

C(=N/c1ccccc1)/[C@@H]1CC[C@H]2CCC[C@@H]2C1: 88
CC(C)c1ccc2ccc(C(C)(C)C)nc2c1: 0
C(=C\c1ccc2c(c1)CCCC2)/NC1CCC1: 159
C=Cc1cccc(C=C)c1CCCN1CCC1: 285
C=C[C@H](C[C@H](C=C)C1CC1)c1ccc(N)cc1: 250
CC(C)(C)/C=C/C=C/C=C/c1ccc(N)cc1: 147

C10H17F (±0.9 kJ/mol):

FC[C@H]1CC[C@H](C2CC2)CC1: 0
FC[C@H]1CC[C@@H](C2CC2)CC1: 7

C11H17NO2 (±3 kJ/mol):

C=C/C=C(\NC(C)=O)C(=O)C(C)(C)C: 47
CC(C)(C)COC(=N)Cc1ccco1: 67
Cc1ccc(CC(O)(O)N(C)C)cc1: 0
NCCOCOCCc1ccccc1: 89

C15H28N2O2S (±1.3 kJ/mol):

CS[C@@]12CCN[C@@]1(NC[C@H]1CCCOC1)C[C@H](O)CC2: 1
CS[C@@]12CCN[C@@]1(NC[C@H]1CCCOC1)C[C@@H](O)CC2: 23
CS[C@@]12CCN[C@@]1(NC[C@@H]1CCCOC1)C[C@H](O)CC2: 4
CS[C@@]12CCN[C@]1(NC[C@@H]1CCCOC1)C[C@H](O)CC2: 0